Geometry (calculated, gas phase, Å, at the energy minimum)

22
C9H8N2O3
C 3.4243 -0.4249 -1.1456
O 1.6257 0.6449 0.4402
C -2.4589 -0.7594 -0.1003
C -2.5119 1.9452 -0.2696
C 4.4565 -0.3276 -0.1059
H -2.5582 3.0230 -0.3544
C 1.4969 -0.5088 0.1350
H 3.1165 0.5752 -1.4405
H 0.0447 -0.0726 2.0957
C -3.4052 -0.0681 -0.8443
H -0.8684 -1.5930 1.9336
N 5.2787 -0.2659 0.7032
C -1.5192 1.3469 0.4994
H 3.8213 -0.9641 -1.9993
H -2.4786 -1.8402 -0.0623
N -3.4463 1.2644 -0.9357
O 2.3096 -1.1849 -0.6956
O 0.5533 -1.3459 0.5417
C -1.4905 -0.0388 0.5924
H -4.1691 -0.6055 -1.3909
H -0.7768 1.9487 1.0037
C -0.4444 -0.7484 1.3992
SMILES: N#CCOC(=O)OCc1ccncc1

25
C10H8N2O5
C 0.4612 1.7150 0.2730
H 1.9753 -0.5096 0.6299
H 0.1525 1.8985 -2.4004
C 2.0090 -0.9115 -2.7334
H 1.0357 0.3808 -4.1463
H 2.8785 -2.0232 -1.1164
C 2.5292 -1.7856 -3.7458
O -0.3549 -0.2379 1.9154
O -2.3687 0.9911 3.9385
C 1.0145 0.7940 -0.7735
O -3.2539 -0.8748 4.6241
C -2.9011 -0.6693 2.3623
C 1.2378 0.1930 -3.1022
O -2.5053 0.2805 1.4345
H 1.0065 1.6298 1.2092
H -2.2707 -1.5524 2.3685
C 1.7819 -0.3123 -0.4147
C 0.7475 1.0396 -2.1205
H 0.4678 2.7454 -0.0687
N -2.8295 -0.1180 3.7687
C 2.2818 -1.1652 -1.3889
C -1.1645 0.4381 1.3454
H -3.9431 -0.9034 2.1857
O -0.9389 1.4446 0.5202
N 2.9515 -2.4871 -4.5646
SMILES: N#Cc1ccc(COC(=O)OC[N+](=O)[O-])cc1

23
C7H11NO4
H -1.1547 2.5014 -2.0653
H 1.0987 4.9779 0.1228
H -0.6267 -3.9568 1.8271
C -0.1743 2.4016 -1.6053
N 0.7276 4.0691 -0.0804
C -0.6643 0.4144 -0.4935
C 0.0327 -2.4035 0.3853
C 0.1253 -3.7311 1.0852
H 1.0163 -2.1401 2.3517
O -0.7265 -0.1112 0.7232
H 0.5775 3.4010 0.6511
O 0.5234 4.5505 -2.2887
H 0.3245 -2.3757 -0.6540
H 0.4640 -4.5790 0.5118
C -1.1024 -1.5070 0.7540
O -0.2746 1.6889 -0.3688
O -0.9127 -0.1369 -1.5318
H 2.1231 -2.7555 1.0440
H 0.4787 1.8737 -2.2963
C 0.3919 3.7838 -1.3560
H -1.4016 -1.6727 1.7863
C 1.1117 -2.6438 1.4010
H -1.9576 -1.6491 0.0966
SMILES: NC(=O)COC(=O)OCC1CC1

18
C5H7NO5
H 2.1760 -2.2344 0.7148
H 2.0521 1.6544 1.6222
O -0.6305 2.0028 -0.7208
C 1.3538 -1.5525 0.9037
O 0.7996 -1.2470 -0.3809
H -2.5314 2.3774 -1.2670
N 1.7653 0.8617 1.0769
C 1.9042 -0.3501 1.6524
C -1.6907 1.6696 -1.1860
H 1.1815 1.0240 0.2753
H -2.2523 0.3215 -2.7444
O -1.1706 -0.7256 0.6013
O 2.4648 -0.5435 2.7135
H -2.7939 -0.1509 -1.1205
O -0.8090 -0.5248 -1.6211
C -1.9698 0.2761 -1.6943
H 0.6112 -2.0315 1.5354
C -0.4604 -0.8272 -0.3606
SMILES: NC(=O)COC(=O)OCC=O

20
C5H6F3NO5
N 0.4217 -0.1168 -3.5120
C -1.8840 1.5862 2.6186
C 0.6144 -0.4765 0.3970
F -1.5042 2.5622 3.4485
O 0.8424 -2.3179 -3.8705
H 0.3146 0.6239 -2.8461
C 0.8129 -1.6064 -1.6250
F -1.9819 2.1279 1.4058
H 0.8935 0.0440 2.7796
H 0.5884 1.8136 2.5987
H 0.3317 0.0626 -4.4946
F -3.0722 1.1581 2.9893
H 0.0462 -2.3111 -1.3131
C 0.6949 -1.3775 -3.1173
O 0.4737 0.7655 0.8993
C 0.3020 0.8120 2.2972
O 0.6550 -0.3627 -0.9266
H 1.7888 -2.0349 -1.4104
O -1.0361 0.5370 2.6532
O 0.6982 -1.4891 1.0285
SMILES: NC(=O)COC(=O)OCOC(F)(F)F

27
C10H11NO5
O -1.8346 1.5817 -0.3314
H 1.8026 -1.1665 2.3814
C 2.7758 0.6478 -0.3064
C -2.2405 -1.6907 -1.4201
O -0.0879 2.6423 0.7215
O -0.9390 -3.6342 -1.0860
H 3.5342 0.6761 -1.0758
C 0.8182 0.5964 1.6783
C 1.8042 -0.3837 1.6366
H 3.5548 -1.1203 0.6346
H 0.1707 -0.6810 -1.3595
H 1.7583 2.4199 -1.0137
H 0.0602 0.5689 2.4467
C -1.4295 2.2926 0.8368
O -2.1519 -0.3282 0.8572
C -2.0419 0.2666 -0.1783
C -0.9254 -2.4288 -1.2366
H 1.0711 -2.1272 -1.0872
O -2.1028 -0.2655 -1.4009
H -2.9233 -2.0237 -0.6448
H -1.9828 3.2235 0.8475
C 0.8201 1.5997 0.7157
H -1.6422 1.6822 1.7104
H -2.6403 -1.9324 -2.4001
C 1.7883 1.6265 -0.2811
C 2.7865 -0.3605 0.6522
N 0.1971 -1.6817 -1.2970
SMILES: NC(=O)COC(=O)OCOc1ccccc1